Geometry, computed (gas phase, Å, at the energy minimum)

14
C4H5N3O2
N -2.833 -0.294 0.098
O 2.928 0.717 -0.561
H -3.451 0.476 -0.103
H -3.034 -0.693 0.999
C 2.150 -0.051 -0.048
H -0.305 -1.560 0.930
C -1.499 0.061 -0.064
N 0.172 1.144 -0.783
H 0.683 1.869 -1.252
N -1.170 1.152 -0.756
C -0.359 -0.647 0.367
O 2.526 -1.133 0.653
C 0.698 0.096 -0.121
H 3.492 -1.138 0.641

Structure: Nc1cc(C(=O)O)[nH]n1

29
C11H15ClN2
C 3.345 -1.085 1.355
H -0.445 -1.174 -0.310
H -0.948 1.129 0.518
H 1.989 3.070 -0.759
C 1.651 0.445 -0.034
H 2.176 -0.438 3.044
H -2.089 -1.168 1.594
H -0.899 -0.696 -1.934
H 0.803 2.970 0.546
C 0.708 1.312 -0.828
C 2.318 -0.382 1.973
C -2.527 -0.823 -0.554
H 0.287 3.419 -1.085
H 2.827 -0.211 -1.716
H -3.276 -0.252 -1.088
H 0.912 1.133 -1.888
C -2.933 -2.227 -0.178
C -2.879 -1.150 0.859
C -1.094 -0.499 -0.876
N 1.468 0.383 1.289
C 0.966 2.785 -0.515
H -3.913 -2.565 -0.479
N 3.538 -1.032 0.037
H -2.167 -2.988 -0.142
Cl -4.381 -0.548 1.536
C -0.747 0.946 -0.540
H 4.020 -1.705 1.929
C 2.687 -0.265 -0.643
H -1.394 1.618 -1.109

Structure: C[C@H](CC[C@H]1C[C@@H]1Cl)c1cnccn1

29
C11H15ClN2
H -1.969 -1.380 0.114
C 1.195 2.509 -1.362
C -1.137 -0.677 0.031
H 0.818 -0.401 0.888
C 0.502 -0.888 3.499
C 1.609 0.046 -2.232
H -1.511 0.303 0.336
H -2.257 0.772 -2.051
H -2.714 -0.932 -2.187
H 1.038 3.519 -1.006
C -1.899 -0.221 -2.321
N 2.607 0.910 -2.414
C -0.542 0.138 3.192
H -0.335 -1.578 -1.744
C 2.390 2.149 -1.974
C -0.475 -1.147 2.402
H -1.621 -0.211 -3.374
H -1.339 0.251 3.910
H 3.185 2.869 -2.108
H 0.368 -2.084 0.673
N 0.199 1.642 -1.182
C 0.404 0.396 -1.621
H -0.217 1.046 2.704
C -0.016 -1.104 0.970
H 1.769 -0.967 -2.579
H 1.531 -0.688 3.242
Cl 0.374 -1.799 4.993
H -1.244 -1.873 2.634
C -0.712 -0.598 -1.436

Structure: C[C@H](CC[C@@H]1C[C@H]1Cl)c1cnccn1

29
C11H15ClN2
C 2.196 -2.991 -1.119
H -0.463 1.416 -1.373
H 1.172 -0.568 0.440
C -2.479 1.285 -0.641
Cl 0.767 -2.183 -3.399
H 0.786 3.067 -0.265
C 0.534 2.742 2.943
C 0.934 -3.107 -1.914
C -0.433 1.596 0.731
N -0.840 1.096 1.902
H -1.195 -0.947 -1.452
C -0.751 -0.538 -0.542
H -2.889 0.844 -1.549
H 2.927 -2.283 -1.481
H 0.417 -2.977 0.196
H -3.010 0.872 0.216
C 0.723 -0.922 -0.491
C 0.459 2.669 0.688
C -0.988 0.972 -0.523
H 2.598 -3.892 -0.681
C 0.910 -2.412 -0.586
C -0.352 1.673 2.999
H -2.658 2.359 -0.669
N 0.948 3.250 1.782
H -0.675 1.272 3.951
H 0.918 3.195 3.847
H 1.260 -0.435 -1.308
H 0.460 -4.070 -2.007
H -1.276 -0.981 0.307

Structure: C[C@H](CC[C@@H]1C[C@@H]1Cl)c1cnccn1

22
C10H12
H 2.067 -0.459 -0.593
C 0.984 -0.355 -0.503
H -1.524 -2.601 0.354
H -0.326 0.904 -3.762
C 0.042 0.547 -2.832
H -0.976 -1.001 2.155
C -1.408 -0.625 1.222
H 1.163 0.206 1.544
C 0.695 0.633 0.651
C 1.300 1.941 0.410
H -1.630 -1.291 -0.811
C -1.125 -1.618 0.101
C 0.371 -1.723 -0.170
H -1.286 1.168 0.024
H -2.482 -0.532 1.386
H -0.981 1.438 1.734
C 1.787 3.025 0.207
H 0.877 -2.113 0.718
H 0.569 -2.414 -0.988
C 0.477 0.148 -1.781
H 2.216 3.977 0.021
C -0.811 0.744 0.912

Structure: C#C[C@H]1CCCC[C@H]1C#C

22
C10H12
H -1.261 0.063 1.830
C 0.790 -1.458 -0.511
C -2.087 -0.627 0.052
H 2.149 0.211 -0.486
H -0.230 -2.139 1.275
H 2.058 2.740 2.527
C 0.566 1.789 1.108
H 0.950 -0.861 1.551
H 1.587 -2.199 -0.433
C 1.328 -0.161 -1.106
H 0.029 -1.875 -1.175
H -1.235 1.847 0.075
C -0.928 -0.154 0.813
C -0.393 1.163 0.195
C 0.235 0.899 -1.180
H -0.558 0.561 -1.851
C 1.361 2.290 1.863
H 1.734 -0.339 -2.102
C -3.033 -1.013 -0.589
C 0.179 -1.216 0.864
H 0.629 1.834 -1.578
H -3.871 -1.355 -1.143

Structure: C#C[C@H]1CCCC[C@@H]1C#C